Computed enthalpies of isomers of C7H13FO3 (gas phase, 298.15 K, ±0.9 kJ/mol)

isomer: enthalpy above the lowest of these (kJ/mol)
CC(=O)CC[C@H](O)[C@H](O)CF: 0
CC(=O)CC[C@H](O)[C@@H](O)CF: 3